Computed reaction enthalpies from bond strengths (gas phase, 298.15 K, bond dissociation enthalpies in kJ/mol, from a machine-learned potential, ±2 kJ/mol):

CN(C)C1CC(C(C)(C)C)CO1 + Br (hydrogen bromide) -> CN(C)C1CC(Br)CO1 + CC(C)C (isobutane)
Broken: C-C in CN(C)C1CC(C(C)(C)C)CO1 348.9, Br-H in Br (hydrogen bromide) 364.7
Formed: C-Br in CN(C)C1CC(Br)CO1 288.8, C-H in CC(C)C (isobutane) 404.9
ΔH = 713.6 - 693.7 = 19.9 kJ/mol

CN(C)C1CC(CO)CO1 + [H][H] (hydrogen) -> CO (methanol) + CN(C)C1CCCO1
Broken: C-C in CN(C)C1CC(CO)CO1 358.2, H-H in [H][H] (hydrogen) 435.4
Formed: C-H in CO (methanol) 401.6, C-H in CN(C)C1CCCO1 410.5
ΔH = 793.6 - 812.1 = -18.5 kJ/mol

CN(C)C1CC(F)CO1 + S (hydrogen sulfide) -> FC1COC(S)C1 + CNC (dimethylamine)
Broken: C-N in CN(C)C1CC(F)CO1 334.9, S-H in S (hydrogen sulfide) 380.5
Formed: C-S in FC1COC(S)C1 299.8, N-H in CNC (dimethylamine) 392.6
ΔH = 715.4 - 692.4 = 23.0 kJ/mol